Geometry, computed (isolated molecules, Å, at the energy minimum)

O=[N+]([O-])c1ccc(/C=C/C=N/B(O)O)cc1, C9H9BN2O4:

25
O=[N+]([O-])c1ccc(/C=C/C=N/B(O)O)cc1 C9H9BN2O4
C -1.084 2.103 -2.636
O -1.837 2.365 -5.221
H -1.371 3.079 -2.994
N -1.525 1.231 -4.890
H -0.655 2.724 -0.637
C -0.353 -0.451 -1.781
H 0.823 0.268 3.038
H 0.148 1.375 1.096
H 0.371 -1.654 0.641
C -0.683 1.891 -1.326
O -1.533 0.259 -5.631
N 1.079 -1.793 3.147
H -0.065 -1.442 -1.461
H -0.780 -1.070 -3.802
C -1.109 1.020 -3.499
C -0.748 -0.258 -3.093
O 2.194 -2.717 5.112
C -0.314 0.618 -0.877
H 2.397 -3.391 4.462
C 0.792 -0.708 2.539
H 1.303 -0.794 6.252
C 0.097 0.459 0.517
O 1.011 -0.696 5.344
B 1.438 -1.727 4.562
C 0.403 -0.693 1.137

Rotational constants (GHz): 2.563, 0.136, 0.130

O=[N+]([O-])c1ccc(/C=C/C=N\B(O)O)cc1, C9H9BN2O4:

25
O=[N+]([O-])c1ccc(/C=C/C=N\B(O)O)cc1 C9H9BN2O4
H 0.320 0.456 1.348
C 0.852 -0.264 -0.615
N -4.011 0.568 -0.833
C 1.906 -0.729 -1.408
C -2.876 0.274 -1.322
C -0.479 -0.160 -1.211
C 3.190 -0.855 -0.897
H -1.633 0.469 0.460
O -3.848 2.118 1.033
C -1.613 0.205 -0.590
C 1.114 0.084 0.717
H -4.214 2.292 1.903
H -2.806 0.046 -2.388
N 4.759 -0.638 0.980
H -5.411 -0.629 0.851
H 4.010 -1.215 -1.498
H -0.539 -0.409 -2.266
H 1.715 -0.998 -2.437
O -5.097 0.146 1.317
O 5.642 -1.030 0.232
C 2.389 -0.036 1.244
C 3.407 -0.507 0.425
B -4.305 0.936 0.531
H 2.607 0.227 2.267
O 4.918 -0.349 2.157

Rotational constants (GHz): 1.526, 0.168, 0.155